Conformers of CN(C)C/C(O)=C/Cc1ccccc1, calculated (gas phase, atoms numbered as in the SMILES, hydrogens last, from a machine-learned potential, ±0.1 kcal/mol)

{"conformer": "1", "shape": "C1-N2-C4-C5 -71°; N2-C4-C5-O6 -42°; C4-C5-O6-H23 16°; C5-C7-C8-C9 105°; C7-C8-C9-C10 110°; hydrogen bond O6-H···N2 2.08 Å", "delta_e_kcal_per_mol": 0.00}
{"conformer": "2", "shape": "C1-N2-C4-C5 -73°; N2-C4-C5-O6 -42°; C4-C5-O6-H23 18°; C5-C7-C8-C9 -101°; C7-C8-C9-C10 -113°; hydrogen bond O6-H···N2 2.08 Å", "delta_e_kcal_per_mol": 0.08}